One bond to hydrogen stretched or pressed, calculated positions (bohr) and forces (hartree/bohr, ±0.00018). Atoms in the order of the SMILES, hydrogens last

molecule,bond,relaxed length (bohr),length (bohr),"force on H, away from its neighbour (hartree/bohr)",energy above the relaxed shape (hartree)
C#CCCC(=O)O[C@H](C)CCl,C9–H20,2.053,2.668,-0.0898,0.0371
CO[C@H]1C=C(CCl)C1,C3–H12,2.071,2.485,-0.0706,0.0181

C#CCCC(=O)O[C@H](C)CCl:

C1: at (6.798, 6.000, -3.144); force (-0.0011, -0.0004, 0.0003)
C2: at (4.683, 5.309, -2.655); force (0.0009, 0.0003, -0.0001)
C3: at (2.149, 4.414, -2.024); force (-0.0001, -0.0001, 0.0001)
C4: at (2.240, 1.860, -0.693); force (0.0001, 0.0001, -0.0006)
C5: at (-0.361, 0.928, -0.030); force (0.0002, -0.0001, 0.0001)
O6: at (-2.305, 2.040, -0.453); force (-0.0003, 0.0000, 0.0001)
O7: at (-0.242, -1.335, 1.113); force (-0.0006, 0.0005, 0.0002)
C8: at (-2.617, -2.458, 1.820); force (0.0058, -0.0051, -0.0027)
C9: at (-2.027, -4.407, 3.815); force (0.0458, -0.0488, -0.0262)
C10: at (-3.961, -3.508, -0.482); force (-0.0003, -0.0005, -0.0008)
Cl11: at (-2.192, -5.928, -2.020); force (-0.0005, 0.0004, -0.0013)
H12: at (8.652, 6.623, -3.584); force (0.0002, 0.0001, -0.0001)
H13: at (1.013, 4.266, -3.735); force (0.0001, 0.0000, 0.0000)
H14: at (1.205, 5.791, -0.819); force (-0.0001, 0.0001, 0.0000)
H15: at (3.149, 0.440, -1.878); force (-0.0001, 0.0001, 0.0002)
H16: at (3.352, 1.968, 1.037); force (0.0001, -0.0001, 0.0001)
H17: at (-3.832, -0.969, 2.571); force (-0.0001, -0.0005, 0.0014)
H18: at (-3.759, -5.343, 4.411); force (0.0023, -0.0041, -0.0017)
H19: at (-1.168, -3.506, 5.451); force (0.0040, -0.0034, -0.0018)
H20: at (-0.346, -6.243, 2.855); force (-0.0565, 0.0618, 0.0325)
H21: at (-4.295, -2.029, -1.862); force (0.0001, -0.0003, 0.0004)
H22: at (-5.753, -4.333, 0.088); force (0.0000, -0.0001, 0.0001)

CO[C@H]1C=C(CCl)C1:

C1: at (4.565, 2.740, -0.722); force (0.0020, -0.0002, -0.0002)
O2: at (2.663, 1.436, -2.061); force (-0.0066, 0.0041, 0.0041)
C3: at (0.360, 1.484, -0.759); force (-0.0128, 0.0550, 0.0108)
C4: at (-1.718, -0.013, -1.997); force (-0.0003, 0.0043, 0.0001)
C5: at (-2.047, -1.515, 0.017); force (0.0006, 0.0000, 0.0000)
C6: at (-3.853, -3.560, 0.622); force (0.0003, -0.0002, -0.0005)
Cl7: at (-5.773, -2.688, 3.281); force (0.0002, 0.0001, 0.0000)
C8: at (0.082, -0.363, 1.542); force (-0.0004, 0.0035, 0.0018)
H9: at (4.882, 1.900, 1.139); force (-0.0002, 0.0001, 0.0001)
H10: at (6.292, 2.604, -1.824); force (-0.0004, -0.0003, 0.0001)
H11: at (4.067, 4.731, -0.476); force (-0.0008, -0.0002, -0.0001)
H12: at (-0.267, 3.822, -0.195); force (0.0179, -0.0664, -0.0161)
H13: at (-2.627, 0.144, -3.818); force (0.0001, 0.0001, 0.0001)
H14: at (-2.888, -5.289, 1.168); force (-0.0002, 0.0001, -0.0001)
H15: at (-5.126, -3.936, -0.943); force (0.0003, 0.0002, 0.0003)
H16: at (-0.437, 0.475, 3.350); force (0.0000, 0.0000, -0.0003)
H17: at (1.727, -1.581, 1.768); force (0.0003, 0.0001, 0.0001)